Calculated reaction energies (isolated molecules, 298.15 K, ±0.5 kcal/mol):

reaction,type,heat of reaction (kcal/mol),Gibbs energy of reaction (kcal/mol)
C=CC(O)C(C)O + chlorine (ClCl) → C=CC(O)C(C)(O)Cl + hydrogen chloride (Cl),chlorination of a saturated carbon,-35.3,-34.0
C=CCC(O)C(C)O + hydrogen ([H][H]) → CCCC(O)C(C)O,hydrogenation of the C=C bond,-28.3,-19.6
CC#CC(O)C(C)O → CC#CC(O)C(C)=O + hydrogen ([H][H]),loss of hydrogen from the alcohol,16.0,6.7
CC#CC(O)C(O)CO + methane (C) → CC#CC(C)O + ethylene glycol (OCCO),exchange of groups with methane,8.2,4.9
CC(=O)OC(O)C(C)O + chlorine (ClCl) → CC(O)C(O)OC(=O)CCl + hydrogen chloride (Cl),chlorination of a saturated carbon,-21.6,-20.7
CC(=O)OCC(O)CO + water (O) → acetic acid (CC(=O)O) + glycerol (OCC(O)CO),hydrolysis of the C(=O)-O bond,4.9,3.1
CC(C)C(O)C(C)O → CC=C(O)C(C)C + water (O),loss of water,7.2,-5.3
CC(O)C(N)O → CC(=O)C(N)O + hydrogen ([H][H]),loss of hydrogen from the alcohol,15.6,6.0